Electron affinities of radicals, calculated (gas phase, 298.15 K, from a machine-learned potential, ±0.7 kcal/mol):

radical                                    anion                                     electron affinity (kcal/mol)
CC(c1cccc(OC(=O)C2=CC=C[N]2)c1)c1nn[nH]n1  CC(c1cccc(OC(=O)c2ccc[n-]2)c1)c1nn[nH]n1  71.0
CC(C1=N[N]N=N1)c1cccc(OC(=O)c2ccc[nH]2)c1  CC(c1cccc(OC(=O)c2ccc[nH]2)c1)c1nn[n-]n1  93.9
C[C](c1ccccc1)S(N)(=O)=O                   C[C-](c1ccccc1)S(N)(=O)=O                 48.8
CC(c1ccccc1)S([NH])(=O)=O                  CC(c1ccccc1)S([NH-])(=O)=O                77.8
CC(c1ccccc1)c1ccccc1C=CN1CCC[N]C1          CC(c1ccccc1)c1ccccc1C=CN1CCC[N-]C1        35.2